Electron affinities of radicals (computed, isolated molecules, 298.15 K, machine-learned potential, ±0.02 eV):

radical: anion, electron affinity (eV)
CC(C)OC(=O)[CH]S: CC(C)OC(=O)[CH-]S, 1.674
CC(C)OC(=O)C[S]: CC(C)OC(=O)C[S-], 2.383
CC(C)OC(=O)[CH]S(C)(=O)=O: CC(C)OC(=O)[CH-]S(C)(=O)=O, 3.119
[CH2]S(=O)(=O)CC(=O)OC(C)C: [CH2-]S(=O)(=O)CC(=O)OC(C)C, 2.430
CC(C)OC(=O)[CH][SiH3]: CC(C)OC(=O)[CH-][SiH3], 2.322
CC(C)OC(=O)[CH][Si](C)(C)C: CC(C)OC(=O)[CH-][Si](C)(C)C, 2.175
CC(C)OC(=O)[CH]c1ccc(C#N)cc1: CC(C)OC(=O)[CH-]c1ccc(C#N)cc1, 2.605
CC(C)OC(=O)[CH]c1ccc(C(F)(F)F)cc1: CC(C)OC(=O)[CH-]c1ccc(C(F)(F)F)cc1, 2.436
CC(C)OC(=O)[CH]c1ccc(F)cc1: CC(C)OC(=O)[CH-]c1ccc(F)cc1, 2.049
CC(C)OC(=O)[CH]c1ccc(N)cc1: CC(C)OC(=O)[CH-]c1ccc(N)cc1, 1.705
CC(C)OC(=O)Cc1ccc([NH])cc1: CC(C)OC(=O)Cc1ccc([NH-])cc1, 1.768